Relaxed molecules: computed positions (Å); atoms in the order of the SMILES, hydrogens last

atom x y z
C1 0.433 -3.274 3.554
C2 0.738 -2.433 2.358
C3 -0.088 -1.505 1.852
C4 0.222 -0.702 0.688
C5 -0.619 0.218 0.184
C6 -0.388 1.069 -0.983
C7 -1.418 1.906 -1.425
C8 -1.262 2.733 -2.530
C9 -0.051 2.719 -3.193
F10 0.117 3.516 -4.263
C11 1.000 1.912 -2.789
C12 0.824 1.093 -1.685
H13 0.456 -4.335 3.302
H14 -0.551 -3.038 3.957
H15 1.173 -3.117 4.340
H16 1.694 -2.595 1.870
H17 -1.048 -1.333 2.330
H18 1.185 -0.879 0.222
H19 -1.579 0.352 0.674
H20 -2.361 1.905 -0.894
H21 -2.057 3.379 -2.873
H22 1.932 1.937 -3.333
H23 1.647 0.470 -1.365

SMILES: C/C=C/C=C/c1ccc(F)cc1


atom x y z
C1 2.227 -1.351 -2.507
C2 2.509 -0.903 -1.281
C3 1.515 -0.440 -0.257
Si4 1.528 -1.699 1.150
C5 0.116 -0.212 -0.831
C6 -0.857 0.421 0.163
C7 -0.390 1.779 0.609
C8 -0.235 2.145 1.880
C9 -2.238 0.593 -0.468
C10 -3.404 0.605 0.485
O11 -2.377 0.726 -1.663
H12 1.216 -1.397 -2.886
H13 3.017 -1.678 -3.167
H14 3.548 -0.885 -0.967
H15 1.885 0.497 0.173
H16 0.821 -1.192 2.347
H17 0.856 -2.933 0.694
H18 2.920 -2.007 1.532
H19 -0.307 -1.156 -1.182
H20 0.180 0.434 -1.708
H21 -0.974 -0.206 1.052
H22 -0.180 2.485 -0.189
H23 0.099 3.138 2.143
H24 -0.432 1.455 2.690
H25 -3.544 -0.402 0.883
H26 -4.305 0.920 -0.029
H27 -3.194 1.263 1.328

SMILES: C=C[C@H]([SiH3])C[C@@H](C=C)C(C)=O